Geometry, calculated (isolated molecules, Å, at the energy minimum):

38
C13H22N2O
C 0.5916 1.6080 -1.4498
H 3.3038 -0.1953 -0.7794
H -3.4674 0.6281 -1.2456
H 1.8723 -0.0669 1.9461
C -0.5732 0.1996 0.4156
H -3.9008 2.1584 -0.4997
H 2.8390 -4.1561 1.0165
O 3.7919 -1.9685 0.2516
H 2.5727 1.3823 -2.1975
C -1.9435 -0.3488 0.8279
H 0.9058 2.3551 -0.7178
H -2.2247 -1.1351 0.1172
H -1.5147 2.7370 -0.2247
H -0.0156 -1.8844 0.8518
H -2.7940 1.4667 1.6066
C 0.1025 0.9545 1.5857
H -0.5640 1.2892 2.3820
H 1.5041 0.0379 -2.5978
N 0.8779 -0.2641 1.9395
C 0.4752 -0.9228 0.6744
N 2.3296 0.0431 -0.6453
H 1.1878 -1.6554 -1.1957
H 0.7343 1.7841 1.2697
C -3.1459 1.3707 -0.5086
H 0.3118 2.1595 -2.3519
H -1.8703 2.4037 -1.9084
C 2.0366 -3.4373 0.8842
C -0.6690 0.8992 -0.9483
H 1.2479 -3.8572 0.2613
C -3.0350 0.7089 0.8551
H -1.8428 -0.8253 1.8058
C -1.7981 1.9404 -0.9223
C 2.5986 -2.1786 0.2811
H -3.9846 0.2608 1.1514
H 1.5987 -3.2003 1.8549
C 1.7867 0.7410 -1.7981
C 1.6175 -1.1610 -0.3039
H -0.9426 0.1290 -1.6836
SMILES: CC(=O)[C@@H]1NCC[C@@H]2CCCC[C@]23CN[C@H]13

38
C13H22N2O
H 0.1399 -2.1991 0.1504
C -1.1945 -0.2576 1.7208
H 0.1661 1.3657 1.4977
C 1.2146 -0.2135 2.4792
C 2.0982 0.6295 -0.1587
H 2.4599 1.5290 2.4781
C 3.1173 0.2260 0.9007
H 1.9302 1.7105 -0.1163
H 1.8397 -2.0152 -0.3268
C 0.2081 0.2725 1.4326
H -2.4060 1.5099 1.8794
O -3.0891 1.4161 -2.5187
H -0.8465 -0.2679 -3.8088
C 0.8523 -1.5565 -0.3730
C 2.5733 0.4546 2.3048
H -2.1513 -1.3803 -3.4215
C -2.2914 0.5087 -2.4246
H -2.0060 -0.8160 -0.8042
C -0.1083 0.1096 -1.2476
H -0.2625 -1.8014 -2.1451
H 0.8217 -0.0092 3.4773
H 2.4756 0.3984 -1.1569
H 0.2057 0.9674 -1.8515
H -3.2508 0.1095 1.2146
H 3.3657 -0.8320 0.7811
H -1.3271 -0.3696 2.7990
C -1.9174 -0.3327 -3.6156
C -2.2989 0.6596 1.2041
H -2.7444 1.7463 -0.4799
C -1.6335 0.1845 -1.0840
H -2.4734 0.0089 -4.4828
N 0.4289 -1.1829 -1.7430
H -1.3106 -1.2609 1.3056
H 4.0451 0.7810 0.7546
H 1.3222 -1.3016 2.4014
H 3.2784 0.0853 3.0511
N -1.9811 1.1914 -0.1129
C 0.7498 -0.0678 0.0393
SMILES: CC(=O)[C@@H]1NCC[C@H]2CCCC[C@@]23CN[C@@H]13

35
C12H21NO
H -1.5978 -3.0375 0.0974
H 0.0057 2.4858 -0.7710
H -0.2767 -1.0417 0.7612
C -0.2755 -0.2358 0.0215
C -1.4986 -0.4572 -0.8773
H 3.3680 -0.7522 1.8316
H -2.1882 2.6561 -1.7955
C 1.0522 -0.3103 -0.7436
H 0.9479 -0.4429 2.5861
H -2.2966 0.4087 -2.5238
N -1.6459 0.6489 -1.7888
C 0.7314 1.5004 1.6366
H -1.1087 3.1118 0.4381
H 0.3631 2.1473 2.4357
C 2.1524 -0.9677 0.0877
H -2.3737 -0.5498 -0.1998
C -1.4758 -1.7701 -1.6381
H 1.3656 0.6849 -1.0650
H 3.2084 0.7164 0.8950
C -1.0982 -3.0108 -0.8706
H 3.0059 -1.1942 -0.5548
H 1.7807 -1.9304 0.4543
C 1.5809 0.3764 2.2334
H 0.9138 -0.8796 -1.6659
H 2.0904 0.7652 3.1169
H -1.3612 -3.8871 -1.4546
H -2.9275 1.7303 -0.4800
O -1.7935 -1.8188 -2.8063
C -2.0079 1.8602 -1.0740
C -0.4758 1.0825 0.7871
C -0.8575 2.2282 -0.1529
H -1.3242 0.9127 1.4615
H 1.3896 2.1280 1.0277
H -0.0238 -3.0116 -0.6831
C 2.6512 -0.1461 1.2731
SMILES: CC(=O)[C@@H]1NCC[C@@H]2CCCCC[C@@H]21

35
C12H21NO
C 0.6301 0.0727 -1.5402
H -0.0761 -0.9501 3.6159
H -2.0180 1.4682 1.5101
C -0.0024 -1.0675 0.6238
H -1.7398 -0.4206 3.5871
C 1.2681 2.0374 -3.0947
C -0.9648 1.7412 1.6183
C -0.3425 1.0220 2.8143
C -1.0632 -1.2050 1.7224
C 0.0709 -2.3764 -0.1660
C 1.0216 -2.2925 -1.3485
H -0.9473 2.8163 1.8055
H 0.9805 -0.8969 1.0843
N 0.6951 -1.1982 -2.2548
H -0.2132 -1.3645 -2.6761
O -0.9182 1.0862 -3.0277
H 0.8757 2.6634 -3.8899
C 0.2139 1.0942 -2.5945
H 0.8463 1.7184 0.4929
C -0.3076 0.1043 -0.3228
H 1.0222 -3.2224 -1.9169
C -0.2120 1.4941 0.3118
H -1.1577 -2.2606 1.9892
H 0.3719 -3.1852 0.5049
C -0.8132 -0.4200 3.0087
H -0.5502 1.5779 3.7299
H 0.7438 1.0421 2.6925
H -2.0291 -0.9207 1.2961
H -0.5587 2.2206 -0.4282
H -0.9325 -2.6221 -0.5311
H 1.6466 0.3008 -1.2000
H 2.0434 -2.1323 -0.9924
H 2.1200 1.4575 -3.4518
H 1.6227 2.6557 -2.2684
H -1.3262 -0.0379 -0.7037
SMILES: CC(=O)[C@@H]1NCC[C@@H]2CCCCC[C@H]21

35
C12H21NO
C 2.5464 -1.1188 -0.8482
H 3.2407 -1.3857 1.1530
C 0.6512 0.6506 -0.5612
H 0.8997 -0.2766 1.9109
H -1.4455 2.5091 -0.7040
H 1.8722 -1.5903 -1.5681
H -4.2701 0.4673 -2.0689
H -0.4636 -1.3685 1.9864
C -3.7632 0.6850 -1.1338
H -1.1949 3.2210 0.8801
H -3.6586 1.7613 -1.0066
C 2.1524 0.3413 -0.6175
C 2.6117 -1.9338 0.4443
N -1.8461 1.2462 0.8941
C 0.3631 -1.0456 1.3467
C -0.2013 -0.4793 0.0360
C 1.2760 -2.2484 1.1109
C -1.6561 -0.0188 0.1899
C -1.0453 2.3131 0.2959
H -0.2249 -1.2939 -0.6908
H 3.5388 -1.1388 -1.3022
H 0.8504 1.8822 1.1972
H 2.6192 0.6709 0.3171
C -2.4035 0.0366 -1.1468
H 0.7295 -2.9715 0.4987
H 0.9751 2.7685 -0.3126
H 3.1243 -2.8779 0.2473
H -1.5763 1.1292 1.8631
H 1.4776 -2.7414 2.0648
O -1.9450 -0.4606 -2.1524
H -2.2006 -0.7817 0.7600
C 0.4308 1.9639 0.1889
H 2.5864 0.9668 -1.4005
H -4.3456 0.3307 -0.2843
H 0.2952 0.7878 -1.5872
SMILES: CC(=O)[C@@H]1NCC[C@H]2CCCCC[C@H]21

32
C10H19NO2
H -2.5148 -1.5731 -2.0595
H 2.5057 1.9215 -0.0700
C 0.3570 1.9316 0.2224
C 0.8174 -2.3798 0.3400
C -1.2053 0.4311 1.4040
H 1.3747 0.4279 2.2547
H 0.2281 -1.7846 2.3104
H 0.7354 1.7552 -2.2198
H 2.1547 -0.0167 0.7429
H 0.4320 2.4516 1.1833
H 0.6205 -3.4330 0.5372
H -1.5615 -0.5828 1.5705
H 1.9614 -2.0139 2.1184
O 1.6423 1.7769 -1.8871
H 1.6826 3.3823 -0.5875
N -0.3504 -1.8148 -0.3339
H -3.3383 -0.0035 -2.0395
C -2.5947 -0.6168 -1.5400
H -0.5364 -2.3628 -1.1643
C 1.6088 2.2898 -0.5680
H 0.7870 -0.3078 -1.3255
C -0.1231 -0.4233 -0.7254
H -2.0046 1.0023 0.9278
O -1.1046 1.0608 -2.2994
C 0.0643 0.4560 0.5475
C -1.2680 0.0892 -1.5828
C 1.0664 -1.6245 1.6315
H -2.8834 -0.8408 -0.5161
C 1.2418 -0.1411 1.3309
H -1.0061 0.8933 2.3719
H -0.5073 2.3657 -0.2858
H 1.7183 -2.3158 -0.2890
SMILES: CC(=O)[C@@H]1NCCC[C@@]1(C)CCO